**Computed conformers (gas phase, atoms numbered as in the SMILES, hydrogens last, ±0.004 eV)**

COC(=O)[C@H]1CCC[C@@H]1P(C)(C)=O:

conformer	shape	relative energy (eV)
1	C1-O2-C3-O4 0°; O2-C3-C5-C6 69°; C8-C9-P10-C11 72°	0.000
2	C1-O2-C3-O4 1°; O2-C3-C5-C6 83°; C8-C9-P10-C11 72°	0.001
3	C1-O2-C3-O4 1°; O2-C3-C5-C6 68°; C8-C9-P10-C11 174°	0.010
4	C1-O2-C3-O4 -1°; O2-C3-C5-C6 171°; C8-C9-P10-C11 170°	0.025
5	C1-O2-C3-O4 -2°; O2-C3-C5-C6 92°; C8-C9-P10-C11 66°	0.084

CC(=O)c1cc(C)on1:

conformer	shape	relative energy (eV)
1	C1-C2-C4-C5 -180°	0.000
2	C1-C2-C4-C5 0°	0.222

CSc1cccc(S(=O)(=O)NCC(C)=O)c1:

conformer	shape	relative energy (eV)
1	C1-S2-C3-C4 -174°; C6-C7-S8-O9 164°; C7-S8-N11-C12 -57°; S8-N11-C12-C13 96°; N11-C12-C13-C14 -164°	0.000
2	C1-S2-C3-C4 177°; C6-C7-S8-O9 -173°; C7-S8-N11-C12 62°; S8-N11-C12-C13 -147°; N11-C12-C13-C14 -170°	0.032
3	C1-S2-C3-C4 180°; C6-C7-S8-O9 20°; C7-S8-N11-C12 -55°; S8-N11-C12-C13 -67°; N11-C12-C13-C14 -48°	0.047
4	C1-S2-C3-C4 179°; C6-C7-S8-O9 -17°; C7-S8-N11-C12 -87°; S8-N11-C12-C13 -153°; N11-C12-C13-C14 -173°	0.066
5	C1-S2-C3-C4 80°; C6-C7-S8-O9 -30°; C7-S8-N11-C12 64°; S8-N11-C12-C13 -153°; N11-C12-C13-C14 -170°	0.098

CC(=O)NC[C@H](C=O)c1ccc(C)cc1:

conformer	shape	relative energy (eV)
1	C1-C2-N4-C5 175°; C2-N4-C5-C6 -77°; N4-C5-C6-C7 -64°; C5-C6-C7-O8 -3°; C5-C6-C9-C10 -98°	0.000
2	C1-C2-N4-C5 -174°; C2-N4-C5-C6 66°; N4-C5-C6-C7 175°; C5-C6-C7-O8 -7°; C5-C6-C9-C10 72°	0.052
3	C1-C2-N4-C5 -176°; C2-N4-C5-C6 67°; N4-C5-C6-C7 177°; C5-C6-C7-O8 -8°; C5-C6-C9-C10 -109°	0.053

NC(=O)c1nc(C(=O)O)cs1:

conformer	shape	relative energy (eV)
1	H12-N1-C2-O3 -179°; N1-C2-C4-N5 -1°; N5-C6-C7-O8 -179°; C6-C7-O9-H14 -180°	0.000
2	H12-N1-C2-O3 -179°; N1-C2-C4-N5 0°; N5-C6-C7-O8 -180°; C6-C7-O9-H14 0°; hydrogen bond O9-H···N5 2.12 Å	0.005
3	H12-N1-C2-O3 1°; N1-C2-C4-N5 0°; N5-C6-C7-O8 0°; C6-C7-O9-H14 -180°	0.012
4	H12-N1-C2-O3 0°; N1-C2-C4-N5 -180°; N5-C6-C7-O8 180°; C6-C7-O9-H14 0°; hydrogen bond O9-H···N5 2.09 Å	0.292
5	H12-N1-C2-O3 -2°; N1-C2-C4-N5 0°; N5-C6-C7-O8 -21°; C6-C7-O9-H14 -11°	0.312

C#CC/C=C/[C@H]1C[C@H]1B(O)O:

conformer	shape	relative energy (eV)
1	C2-C3-C4-C5 -124°; C4-C5-C6-C7 148°; C7-C8-B9-O10 -160°; C8-B9-O10-H21 -2°; C8-B9-O11-H22 180°	0.000
2	C2-C3-C4-C5 -121°; C4-C5-C6-C7 150°; C7-C8-B9-O10 18°; C8-B9-O10-H21 178°; C8-B9-O11-H22 -2°	0.000
3	C2-C3-C4-C5 -123°; C4-C5-C6-C7 -113°; C7-C8-B9-O10 6°; C8-B9-O10-H21 175°; C8-B9-O11-H22 -1°	0.113
4	C2-C3-C4-C5 124°; C4-C5-C6-C7 149°; C7-C8-B9-O10 23°; C8-B9-O10-H21 -180°; C8-B9-O11-H22 179°	0.125
5	C2-C3-C4-C5 -121°; C4-C5-C6-C7 -119°; C7-C8-B9-O10 -177°; C8-B9-O10-H21 180°; C8-B9-O11-H22 170°	0.203